Enthalpies of isomers (computed, gas phase, 298.15 K, ±0.9 kJ/mol)

C14H17F3N2

isomer: ΔH relative to the lowest isomer listed (kJ/mol)
FC(F)(F)[C@@H]1CCC[C@H](/C=N/c2cccnc2)CC1: 0.0
FC(F)(F)[C@@H]1CCC[C@@H](/C=N/c2cccnc2)CC1: 0.6
FC(F)(F)[C@@H]1CCC[C@@H](/C=N\c2cccnc2)CC1: 10.5
FC(F)(F)[C@@H]1CCC[C@H](/C=N\c2cccnc2)CC1: 11.9

C10H15N

CC(C)[C@@H]1C[C@H]1/C=C/CC#N: 0.0
CC(C)[C@@H]1C[C@@H]1/C=C/CC#N: 0.3
CC(C)[C@@H]1C[C@H]1/C=C\CC#N: 2.5
CC(C)[C@@H]1C[C@@H]1/C=C\CC#N: 8.2

C5H9NO2S

C[S@@](=O)[C@@H](C#N)CCO: 0.0
C[S@@](=O)[C@H](C#N)CCO: 1.8

C10H18O3S

CC(C)(C)C/C=C/C(=O)CS(C)(=O)=O: 0.0
CC(C)(C)C/C=C\C(=O)CS(C)(=O)=O: 13.5

C9H12F2

C=C[C@@H]1CCC=C[C@@H]1C(F)F: 0.0
C=C[C@@H]1CCC=C[C@H]1C(F)F: 1.6

C8H14O4

COCC(=O)O[C@@H](C)C[C@H]1CO1: 0.0
COCC(=O)O[C@@H](C)C[C@@H]1CO1: 3.5